# Conformers (computed, gas phase, atoms numbered as in the SMILES, hydrogens last, ±0.4 kJ/mol)

## O=C(Cc1cc[nH]c1)c1cccnc1

conformer	shape	energy above the lowest (kJ/mol)
1	O1-C2-C3-C4 106°; C2-C3-C4-C5 -51°; O1-C2-C9-C10 -1°	0.00
2	O1-C2-C3-C4 -105°; C2-C3-C4-C5 -138°; O1-C2-C9-C10 173°	1.85
3	O1-C2-C3-C4 -1°; C2-C3-C4-C5 -84°; O1-C2-C9-C10 0°	6.65
4	O1-C2-C3-C4 0°; C2-C3-C4-C5 -66°; O1-C2-C9-C10 179°	9.36

## C1CC[C@H]2CC[C@H](Cc3nnon3)[C@H]2NC1

conformer	shape	energy above the lowest (kJ/mol)
1	C6-C7-C8-C9 -175°; C7-C8-C9-N10 89°	0.00
2	C6-C7-C8-C9 62°; C7-C8-C9-N10 66°	2.13
3	C6-C7-C8-C9 65°; C7-C8-C9-N10 -82°	2.15
4	C6-C7-C8-C9 -54°; C7-C8-C9-N10 -78°	3.11

## C1CC[C@H]2CC[C@H](Cc3nnon3)[C@@H]2NC1

conformer	shape	energy above the lowest (kJ/mol)
1	C6-C7-C8-C9 175°; C7-C8-C9-N10 -38°	0.00
2	C6-C7-C8-C9 66°; C7-C8-C9-N10 65°	0.94
3	C6-C7-C8-C9 175°; C7-C8-C9-N10 -46°	1.39
4	C6-C7-C8-C9 172°; C7-C8-C9-N10 -17°	3.05
5	C6-C7-C8-C9 -56°; C7-C8-C9-N10 -85°; hydrogen bond N15-H···N10 2.25 Å	4.10

## C1CC[C@H]2CC[C@@H](Cc3nnon3)[C@H]2NC1

conformer	shape	energy above the lowest (kJ/mol)
1	C6-C7-C8-C9 176°; C7-C8-C9-N10 -87°	0.00
2	C6-C7-C8-C9 -65°; C7-C8-C9-N10 -63°	0.64
3	C6-C7-C8-C9 49°; C7-C8-C9-N10 80°; hydrogen bond N15-H···N10 2.25 Å	1.56
4	C6-C7-C8-C9 65°; C7-C8-C9-N10 -56°	6.96

## COc1ccc([SiH2]OCCF)cc1

conformer	shape	energy above the lowest (kJ/mol)
1	C1-O2-C3-C4 -2°; C5-C6-Si7-O8 -37°; C6-Si7-O8-C9 -54°; Si7-O8-C9-C10 148°; O8-C9-C10-F11 -70°	0.00
2	C1-O2-C3-C4 178°; C5-C6-Si7-O8 40°; C6-Si7-O8-C9 51°; Si7-O8-C9-C10 -148°; O8-C9-C10-F11 69°	0.33
3	C1-O2-C3-C4 0°; C5-C6-Si7-O8 -121°; C6-Si7-O8-C9 60°; Si7-O8-C9-C10 177°; O8-C9-C10-F11 -69°	2.56
4	C1-O2-C3-C4 -1°; C5-C6-Si7-O8 -62°; C6-Si7-O8-C9 -62°; Si7-O8-C9-C10 -178°; O8-C9-C10-F11 68°	3.11
5	C1-O2-C3-C4 180°; C5-C6-Si7-O8 -103°; C6-Si7-O8-C9 59°; Si7-O8-C9-C10 -102°; O8-C9-C10-F11 -176°	3.31

## C[Si](C)(C)c1cccc(CC#N)c1

conformer	shape	energy above the lowest (kJ/mol)
1	C1-Si2-C5-C6 -180°; C8-C9-C10-C11 -92°	0.00
2	C1-Si2-C5-C6 -168°; C8-C9-C10-C11 -72°	0.10